Calculated conformers (gas phase, atoms numbered as in the SMILES, hydrogens last, from a machine-learned potential, ±0.4 kJ/mol)

O=C(/C=C(/O)c1ccco1)CB(O)O

conformer: shape | relative energy (kJ/mol)
- 1: O1-C2-C3-C4 158°; C3-C4-O5-H16 -11°; C3-C4-C6-C7 153°; O1-C2-C11-B12 41°; C2-C11-B12-O13 -28°; hydrogen bond O13-H···O1 1.88 Å | 0.00
- 2: O1-C2-C3-C4 13°; C3-C4-O5-H16 -167°; C3-C4-C6-C7 -137°; O1-C2-C11-B12 40°; C2-C11-B12-O13 156°; hydrogen bond O14-H···O1 1.89 Å | 2.62
- 3: O1-C2-C3-C4 158°; C3-C4-O5-H16 -11°; C3-C4-C6-C7 149°; O1-C2-C11-B12 41°; C2-C11-B12-O13 -28°; hydrogen bond O13-H···O1 1.89 Å | 11.83

O=C(/C=C(/O)c1ccco1)CC1CCC1

- 1: O1-C2-C3-C4 -1°; C3-C4-O5-H17 -180°; C3-C4-C6-C7 1°; O1-C2-C11-C12 -5°; C2-C11-C12-C13 -71° | 0.00
- 2: O1-C2-C3-C4 -3°; C3-C4-O5-H17 179°; C3-C4-C6-C7 1°; O1-C2-C11-C12 103°; C2-C11-C12-C13 -170° | 1.20
- 3: O1-C2-C3-C4 -1°; C3-C4-O5-H17 180°; C3-C4-C6-C7 0°; O1-C2-C11-C12 84°; C2-C11-C12-C13 177° | 2.10
- 4: O1-C2-C3-C4 -2°; C3-C4-O5-H17 -180°; C3-C4-C6-C7 2°; O1-C2-C11-C12 85°; C2-C11-C12-C13 -56° | 4.55

O=C(/C=C(\O)c1ccco1)CC1CCC1

- 1: O1-C2-C3-C4 0°; C3-C4-O5-H17 0°; C3-C4-C6-C7 -180°; O1-C2-C11-C12 -3°; C2-C11-C12-C13 -70°; hydrogen bond O5-H···O1 1.64 Å | 0.00
- 2: O1-C2-C3-C4 -1°; C3-C4-O5-H17 0°; C3-C4-C6-C7 -179°; O1-C2-C11-C12 101°; C2-C11-C12-C13 -63°; hydrogen bond O5-H···O1 1.63 Å | 0.21
- 3: O1-C2-C3-C4 0°; C3-C4-O5-H17 0°; C3-C4-C6-C7 180°; O1-C2-C11-C12 73°; C2-C11-C12-C13 69°; hydrogen bond O5-H···O1 1.62 Å | 0.44
- 4: O1-C2-C3-C4 1°; C3-C4-O5-H17 0°; C3-C4-C6-C7 -180°; O1-C2-C11-C12 -82°; C2-C11-C12-C13 -50°; hydrogen bond O5-H···O1 1.62 Å | 2.94
- 5: O1-C2-C3-C4 0°; C3-C4-O5-H17 0°; C3-C4-C6-C7 -180°; O1-C2-C11-C12 -4°; C2-C11-C12-C13 -74°; hydrogen bond O5-H···O1 1.65 Å | 3.12

O=C(/C=C(/O)c1ccco1)CF

- 1: O1-C2-C3-C4 0°; C3-C4-O5-H14 -180°; C3-C4-C6-C7 0°; O1-C2-C11-F12 -179° | 0.00
- 2: O1-C2-C3-C4 -16°; C3-C4-O5-H14 -11°; C3-C4-C6-C7 154°; O1-C2-C11-F12 -177° | 20.43

O=C(/C=C(\O)c1ccco1)CF

- 1: O1-C2-C3-C4 0°; C3-C4-O5-H14 0°; C3-C4-C6-C7 179°; O1-C2-C11-F12 -180°; hydrogen bond O5-H···O1 1.64 Å | 0.00
- 2: O1-C2-C3-C4 0°; C3-C4-O5-H14 0°; C3-C4-C6-C7 0°; O1-C2-C11-F12 180°; hydrogen bond O5-H···O1 1.63 Å | 8.69
- 3: O1-C2-C3-C4 0°; C3-C4-O5-H14 0°; C3-C4-C6-C7 179°; O1-C2-C11-F12 -1°; hydrogen bond O5-H···O1 1.67 Å | 9.45
- 4: O1-C2-C3-C4 0°; C3-C4-O5-H14 0°; C3-C4-C6-C7 0°; O1-C2-C11-F12 -1°; hydrogen bond O5-H···O1 1.65 Å | 20.49

O=C(/C=C(/O)c1ccco1)CO

- 1: O1-C2-C3-C4 1°; C3-C4-O5-H14 -180°; C3-C4-C6-C7 -2°; O1-C2-C11-O12 0°; C2-C11-O12-H20 0°; hydrogen bond O12-H···O1 1.97 Å | 0.00
- 2: O1-C2-C3-C4 -131°; C3-C4-O5-H14 -177°; C3-C4-C6-C7 25°; O1-C2-C11-O12 21°; C2-C11-O12-H20 -21°; hydrogen bond O12-H···O1 2.06 Å | 22.12
- 3: O1-C2-C3-C4 175°; C3-C4-O5-H14 -167°; C3-C4-C6-C7 -132°; O1-C2-C11-O12 -10°; C2-C11-O12-H20 9°; hydrogen bond O12-H···O1 1.96 Å | 24.87